# Heats of reaction (calculated, isolated molecules, 298.15 K, ±0.7 kcal/mol)

reaction	heat of reaction (kcal/mol)
C#CCN(C)C(=O)C[N+](=O)[O-] + water (O) = C#CCNC + O=C(O)C[N+](=O)[O-]	6.8
C=C(C)CC(=O)N(C)CC(F)(F)F + hydrogen chloride (Cl) = CC(CCl)CC(=O)N(C)CC(F)(F)F	-14.5
C=C(C)CC(=O)N(C)CCN + hydrogen chloride (Cl) = CN(CCN)C(=O)CC(C)(C)Cl	-17.6
C=C(C)CN(C)C(C)=O + 1,3-butadiene (C=CC=C) = CC(=O)N(C)CC1(C)CC=CCC1	-37.3